# Computed interaction energies (isolated molecules, molecules kept rigid in the shapes that they have in contact, zero with the same shapes far apart, machine-learned potential, ±0.1 kcal/mol)

## ammonium ([NH4+]) and ethylene glycol (OCCO), H···O

distance (Å)	interaction energy (kcal/mol)
1.35	-25.3
1.55	-35.6
1.75	-37.9
1.95	-36.5
2.15	-33.6
2.45	-28.5
2.75	-23.8
3.25	-17.7
3.75	-13.6
4.75	-8.5
5.75	-5.7
7.75	-3.0

## CC=C=CCl and dimethyl ether (COC), Cl···C

distance (Å)	interaction energy (kcal/mol)
3.56	-2.7
3.76	-3.4
3.96	-3.6
4.16	-3.4
4.36	-3.2
4.66	-2.7
4.96	-2.2
5.46	-1.5
5.96	-1.0
6.96	-0.4
7.96	-0.2
9.96	-0.1